One bond to hydrogen stretched or pressed: computed positions (Å) and forces (eV/Å, ±0.009); atoms in the order of the SMILES, hydrogens last

molecule	bond	relaxed length (Å)	length (Å)	force on H, away from its neighbour (eV/Å)	energy above the relaxed shape (eV)
CC(=O)O[C@H](CF)C[S@](C)=O	C10–H21	1.09	1.21	-2.72	0.16
COC(=O)CC(=O)/N=C/O	C1–H11	1.09	0.95	6.64	0.38

CC(=O)O[C@H](CF)C[S@](C)=O

atom x y z Fx Fy Fz
C1 0.78 -1.18 3.04 0.01 0.01 0.03
C2 0.44 -0.37 1.83 0.01 0.00 0.00
O3 0.68 0.81 1.68 0.00 0.00 0.00
O4 -0.16 -1.12 0.90 0.00 0.00 0.00
C5 -0.57 -0.42 -0.29 -0.03 -0.02 -0.01
C6 -1.63 -1.28 -0.94 0.03 0.00 0.00
F7 -2.74 -1.34 -0.13 -0.01 0.00 0.01
C8 0.62 -0.23 -1.21 0.03 -0.01 -0.02
S9 0.44 1.14 -2.39 -0.09 0.02 0.09
C10 0.58 2.49 -1.21 -1.74 -0.21 1.72
O11 -0.97 1.12 -2.86 0.03 0.00 -0.02
H12 -0.12 -1.65 3.43 0.00 -0.01 0.00
H13 1.22 -0.53 3.80 0.00 -0.01 -0.01
H14 1.48 -1.97 2.77 0.00 -0.01 0.00
H15 -1.01 0.53 0.00 0.00 -0.02 0.00
H16 -1.91 -0.83 -1.89 -0.01 0.00 -0.01
H17 -1.26 -2.29 -1.09 0.00 0.00 0.00
H18 0.79 -1.12 -1.82 -0.01 0.01 0.01
H19 1.53 -0.03 -0.64 -0.01 0.00 0.00
H20 1.57 2.47 -0.76 -0.05 -0.01 0.06
H21 -0.27 2.40 -0.36 1.92 0.25 -1.91
H22 0.44 3.40 -1.78 -0.07 -0.01 0.06

COC(=O)CC(=O)/N=C/O

atom x y z Fx Fy Fz
C1 -2.95 1.07 0.18 5.87 1.74 -1.73
O2 -2.21 -0.16 0.12 0.11 0.01 -0.04
C3 -0.94 -0.01 -0.27 -0.03 -0.02 0.01
O4 -0.43 1.05 -0.54 0.01 -0.01 0.00
C5 -0.24 -1.34 -0.37 0.02 0.02 -0.01
C6 1.23 -1.14 -0.64 -0.03 -0.02 -0.01
O7 1.74 -1.40 -1.70 0.01 0.00 -0.01
N8 1.94 -0.66 0.48 0.04 0.03 0.02
C9 2.71 0.32 0.25 -0.04 -0.03 -0.01
O10 3.49 0.84 1.20 0.00 -0.02 0.04
H11 -3.83 0.81 0.44 -6.13 -1.78 1.82
H12 -2.96 1.55 -0.79 0.08 0.03 -0.01
H13 -2.51 1.74 0.91 0.08 0.03 -0.05
H14 -0.69 -1.91 -1.18 0.00 -0.01 0.00
H15 -0.39 -1.89 0.57 0.00 0.00 0.01
H16 2.81 0.83 -0.70 0.01 0.00 0.00
H17 3.35 0.32 2.00 0.00 0.02 -0.03